# Isomers, calculated (gas phase, 298.15 K)

## C8H14O4 (±0.5 kcal/mol)

| isomer | relative enthalpy (kcal/mol) |
| --- | --- |
| CC(=O)C[C@H](O)[C@H](O)C[C@H]1CO1 | 31.2 |
| C=CCC[C@H](O)[C@@H](O)C(=O)OC | 16.3 |
| C=C(C)C[C@H](O)[C@@H](O)C(=O)OC | 14.2 |
| C=CC[C@H](O)[C@H](O)CC(=O)OC | 14.0 |
| C=C(C)C[C@H](O)[C@H](O)CC(=O)O | 0.0 |

## C5H5N3O (±0.4 kcal/mol)

| isomer | relative enthalpy (kcal/mol) |
| --- | --- |
| N#CCC/C(C#N)=N/O | 25.5 |
| N#CC[C@](N)(C#N)C=O | 0.0 |

## C8H16N4 (±0.2 kcal/mol)

| isomer | relative enthalpy (kcal/mol) |
| --- | --- |
| C1CN[C@H]2CN[C@@H]3NNC[C@]32C1 | 43.8 |
| C1CN[C@H]2CN[C@H]3NNC[C@@]32C1 | 17.8 |
| C1CN[C@H]2CN[C@@H]3NNC[C@@]32C1 | 1.4 |
| C1CN[C@H]2CN[C@H]3NNC[C@]32C1 | 0.0 |

## C13H14N2 (±0.2 kcal/mol)

| isomer | relative enthalpy (kcal/mol) |
| --- | --- |
| C=C(/C=C\N(C)C)c1ccc(C#N)cc1 | 4.7 |
| C=C(/C=C/N(C)C)c1ccc(C#N)cc1 | 0.0 |